## Computed conformers (gas phase, atoms numbered as in the SMILES, hydrogens last, ±0.1 kcal/mol)

### O=C(N[C@@H]1CC[C@H]2CCCCC[C@@H]2C1)c1csc2c1CCN2

conformer: shape | relative energy (kcal/mol)
- 1: O1-C2-N3-C4 6°; C2-N3-C4-C5 -155°; O1-C2-C15-C16 162°; N3 on C4 equatorial; C8 on C7 equatorial; C12 on C13 equatorial | 0.00
- 2: O1-C2-N3-C4 5°; C2-N3-C4-C5 -159°; O1-C2-C15-C16 -8°; N3 on C4 equatorial; C8 on C7 equatorial; C12 on C13 equatorial | 0.10
- 3: O1-C2-N3-C4 -4°; C2-N3-C4-C5 -82°; O1-C2-C15-C16 -164°; N3 on C4 equatorial; C8 on C7 equatorial; C12 on C13 equatorial | 0.19
- 4: O1-C2-N3-C4 1°; C2-N3-C4-C5 -157°; O1-C2-C15-C16 4°; N3 on C4 equatorial; C8 on C7 equatorial; C12 on C13 equatorial | 0.19
- 5: O1-C2-N3-C4 2°; C2-N3-C4-C5 64°; O1-C2-C15-C16 160°; N3 on C4 equatorial; C8 on C7 equatorial; C12 on C13 equatorial | 1.70

### O=C(N[C@@H]1CC[C@H]2CCCCC[C@H]2C1)c1csc2c1CCN2

- 1: O1-C2-N3-C4 4°; C2-N3-C4-C5 -158°; O1-C2-C15-C16 -5°; N3 on C4 equatorial; C8 on C7 equatorial; C12 on C13 axial | 0.00
- 2: O1-C2-N3-C4 3°; C2-N3-C4-C5 -163°; O1-C2-C15-C16 -9° | 1.80
- 3: O1-C2-N3-C4 -2°; C2-N3-C4-C5 64°; O1-C2-C15-C16 9°; N3 on C4 equatorial; C8 on C7 equatorial; C12 on C13 axial | 1.86
- 4: O1-C2-N3-C4 3°; C2-N3-C4-C5 -75°; O1-C2-C15-C16 159° | 2.61
- 5: O1-C2-N3-C4 -5°; C2-N3-C4-C5 -74°; O1-C2-C15-C16 -159° | 2.65

### O=C(N[C@@H]1CC[C@H]2CCCCC[C@H]2c2[nH]ncc2C1)c1nnon1

- 1: O1-C2-N3-C4 -5°; C2-N3-C4-C5 -89°; O1-C2-C20-N21 -1° | 0.00
- 2: O1-C2-N3-C4 0°; C2-N3-C4-C5 -158°; O1-C2-C20-N21 -178° | 1.53
- 3: O1-C2-N3-C4 -1°; C2-N3-C4-C5 -77°; O1-C2-C20-N21 -1° | 1.86
- 4: O1-C2-N3-C4 -1°; C2-N3-C4-C5 -79°; O1-C2-C20-N21 -180° | 2.09
- 5: O1-C2-N3-C4 4°; C2-N3-C4-C5 -146°; O1-C2-C20-N21 0° | 3.79

### O=C(N[C@@H]1CC[C@H]2CCCS[C@@H]2S1)c1cc2oncc2cn1

- 1: O1-C2-N3-C4 6°; C2-N3-C4-C5 -134°; O1-C2-C14-C15 1°; N3 on C4 equatorial; C8 on C7 equatorial; S11 on C12 equatorial; C6 on C7 equatorial; S13 on C12 equatorial | 0.00
- 2: O1-C2-N3-C4 -8°; C2-N3-C4-C5 49°; O1-C2-C14-C15 -3°; N3 on C4 equatorial; C8 on C7 equatorial; S11 on C12 equatorial; C6 on C7 equatorial; S13 on C12 equatorial; hydrogen bond N3-H···N22 2.13 Å | 2.89
- 3: O1-C2-N3-C4 -6°; C2-N3-C4-C5 52°; O1-C2-C14-C15 -2°; N3 on C4 equatorial; C8 on C7 equatorial; S11 on C12 equatorial; C6 on C7 equatorial; S13 on C12 equatorial; hydrogen bond N3-H···N22 2.14 Å | 2.90